Isomers, computed (isolated molecules, 298.15 K)

C10H8ClF (±0.5 kcal/mol)

| isomer | enthalpy above the lowest of these (kcal/mol) |
| --- | --- |
| C#CC[C@H](Cl)c1ccc(F)cc1 | 3.5 |
| Fc1ccc(C=C=CCCl)cc1 | 0.0 |

C8H10O4 (±0.2 kcal/mol)

| isomer | enthalpy above the lowest of these (kcal/mol) |
| --- | --- |
| C=C[C@H]1C[C@@H](OC(C)=O)OC1=O | 1.1 |
| C=C[C@H]1C[C@H](OC(C)=O)OC1=O | 0.0 |

C11H13NO3 (±0.2 kcal/mol)

| isomer | enthalpy above the lowest of these (kcal/mol) |
| --- | --- |
| COc1ccc(C/C(=N/O)C(C)=O)cc1 | 4.0 |
| COc1ccc(C/C(=N\O)C(C)=O)cc1 | 0.0 |

C7H10ClN3O2S (±0.2 kcal/mol)

| isomer | enthalpy above the lowest of these (kcal/mol) |
| --- | --- |
| CO[C@H](Cl)[C@](C)(/C=N/O)c1ncns1 | 0.0 |
| CO[C@H](Cl)[C@@](C)(/C=N\O)c1ncns1 | 1.7 |
| CO[C@H](Cl)[C@](C)(/C=N\O)c1ncns1 | 2.0 |
| CO[C@H](Cl)[C@@](C)(/C=N/O)c1ncns1 | 0.3 |

C11H10FN (±0.6 kcal/mol)

| isomer | enthalpy above the lowest of these (kcal/mol) |
| --- | --- |
| C=CC[C@H](F)c1ccc(C#N)cc1 | 30.0 |
| Fc1ccc(N2C=CC=CC2)cc1 | 37.6 |
| C#CCC(=N)Cc1ccc(F)cc1 | 58.5 |
| CCc1cnc2cc(F)ccc2c1 | 6.3 |
| C/C(=C/c1ccc(F)cc1)CC#N | 26.5 |
| CC#C[C@H]1N[C@@H]1c1ccc(F)cc1 | 72.8 |
| NCc1cccc2ccc(F)cc12 | 8.0 |
| NCc1ccc2cccc(F)c2c1 | 7.5 |
| CC#C/C=N\Cc1ccc(F)cc1 | 64.3 |
| CCc1ccc2ccc(F)nc2c1 | 0.0 |
| F[C@@H]1C=C[C@H](c2ccncc2)C=C1 | 36.6 |
| CC#CCC(=N)c1ccc(F)cc1 | 56.0 |

C11H14F3N3O4S (±0.9 kcal/mol)

| isomer | enthalpy above the lowest of these (kcal/mol) |
| --- | --- |
| CC(C)c1nc(S(C)(=O)=O)cc(C(N)=O)c1NOC(F)(F)F | 16.2 |
| COc1nnc([C@H](NC(=O)[C@]2(C)CCCS2)OC(F)(F)F)o1 | 0.6 |
| CC(=O)NC(=O)[C@H]1N(C#N)CCC[C@@]1(C(F)(F)F)S(C)(=O)=O | 0.0 |

C7H11FO2 (±0.2 kcal/mol)

| isomer | enthalpy above the lowest of these (kcal/mol) |
| --- | --- |
| CO[C@H]1C[C@@H](F)CCC1=O | 1.3 |
| CO[C@H]1C[C@H](F)CCC1=O | 0.0 |

C11H20N2O (±0.2 kcal/mol)

| isomer | enthalpy above the lowest of these (kcal/mol) |
| --- | --- |
| C1CC[C@]23OCN[C@@H]2NCCC[C@H]3C1 | 12.7 |
| C1CC[C@]23OCN[C@@H]2NCCC[C@@H]3C1 | 2.4 |
| C1CC[C@]23OCN[C@H]2NCCC[C@H]3C1 | 0.0 |
| C1CC[C@]23OCN[C@H]2NCCC[C@@H]3C1 | 2.5 |